Bond lengths and angles of CC(=O)c1cc2cccnc2cc1/N=C/c1nnon1, calculated (isolated molecules, atoms numbered as in the SMILES, hydrogens last):

bond: length (Å)
C1-C2: 1.504
C2=O3: 1.215
C2-C4: 1.508
C4:C5: 1.375
C5:C6: 1.411
C6:C7: 1.414
C7:C8: 1.367
C8:C9: 1.415
C9:N10: 1.313
N10:C11: 1.364
C11:C12: 1.411
C12:C13: 1.377
C13-N14: 1.408
N14=C15: 1.272
C15-C16: 1.458
C16:N17: 1.385
N17:N18: 1.249
N18:O19: 1.409
O19:N20: 1.346
C13:C4: 1.427
N20:C16: 1.301
C11:C6: 1.415

angle: value (degrees)
C1-C2-O3: 120.6
C1-C2-C4: 120.8
O3-C2-C4: 118.5
C2-C4-C5: 116.1
C2-C4-C13: 125.3
C5-C4-C13: 118.6
C4-C5-C6: 121.9
C5-C6-C7: 123.0
C5-C6-C11: 119.1
C7-C6-C11: 117.9
C6-C7-C8: 118.8
C7-C8-C9: 118.8
C8-C9-N10: 124.5
C9-N10-C11: 117.1